Reaction thermochemistry (computed, isolated molecules, 298.15 K, from a machine-learned potential, ±0.03 eV):

reaction,type,heat of reaction (eV),Gibbs energy of reaction (eV),log10 K
C=CCNC=Cc1ccc(C#N)c(Cl)c1 + Cl = C=CCNC=Cc1ccc(C#N)cc1 + ClCl,reverse of the chlorination of the aromatic ring,1.205,1.179,-19.9
C=CCNC=Cc1ccc(C#N)cc1[N+](=O)[O-] + O = C=CCNC=Cc1ccc(C#N)cc1 + O[N+](=O)[O-],reverse of the nitration of the aromatic ring with nitric acid,1.133,1.064,-18.0
C=CCNCC(Cl)c1ccc(C#N)cc1 = C=CCNC=Cc1ccc(C#N)cc1 + Cl,reverse of the addition of hydrogen chloride to the C=C bond,0.250,-0.239,4.0
C=CCNCCc1ccc(C#N)cc1 = C=CCNC=Cc1ccc(C#N)cc1 + [H][H],reverse of the hydrogenation of the C=C bond,0.888,0.509,-8.6
COC(=O)c1cccnc1C(=O)O + O = COC(=O)c1cccnc1C=O + OO,reverse of the oxidation of the C(=O)-H group with hydrogen peroxide,3.801,3.725,-63.0
O=Cc1ncccc1C(=O)OCCl + Cl = COC(=O)c1cccnc1C=O + ClCl,reverse of the chlorination of a saturated carbon,1.212,1.174,-19.9
COC(=O)c1cc(Cl)cnc1C=O + Cl = COC(=O)c1cccnc1C=O + ClCl,reverse of the chlorination of the aromatic ring,1.203,1.180,-19.9
COC(=O)c1c([N+](=O)[O-])ccnc1C=O + O = COC(=O)c1cccnc1C=O + O[N+](=O)[O-],reverse of the nitration of the aromatic ring with nitric acid,1.037,0.958,-16.2
C#Cc1cccc(NCC2CC2)c1Cl + Cl = C#Cc1cccc(NCC2CC2)c1 + ClCl,reverse of the chlorination of the aromatic ring,1.283,1.248,-21.1
C#Cc1ccc([N+](=O)[O-])c(NCC2CC2)c1 + O = C#Cc1cccc(NCC2CC2)c1 + O[N+](=O)[O-],reverse of the nitration of the aromatic ring with nitric acid,1.400,1.331,-22.5
C#Cc1cccc(NCC(C)C)c1 = C#Cc1cccc(NCC2CC2)c1 + [H][H],reverse of the opening of the three-membered ring with hydrogen,1.624,1.272,-21.5
C#Cc1cccc(NCC2(Cl)CC2)c1 + Cl = C#Cc1cccc(NCC2CC2)c1 + ClCl,reverse of the chlorination of a saturated carbon,1.293,1.251,-21.1
C1=NNCC1 + O=C=O = O=C(O)C1=NNCC1,reverse of the loss of carbon dioxide,0.158,0.621,-10.5
O=C(O)C1=NNC(Cl)C1 + Cl = O=C(O)C1=NNCC1 + ClCl,reverse of the chlorination of a saturated carbon,1.413,1.391,-23.5
CNC(=O)C1=NNCC1 + O = O=C(O)C1=NNCC1 + CN,reverse of the condensation of the acid with methylamine,0.417,0.411,-6.9
O=C(O)C1CCNN1 = O=C(O)C1=NNCC1 + [H][H],reverse of the hydrogenation of the C=N bond,0.555,0.175,-3.0